Heats of reaction (computed, isolated molecules, 298.15 K, ±0.4 to 0.9 kcal/mol)

reaction	type	reaction enthalpy (kcal/mol)
O=[N+]([O-])COCF + chlorine (ClCl) = O=[N+]([O-])COC(F)Cl + hydrogen chloride (Cl)	chlorination of a saturated carbon	-28.6
O=[N+]([O-])COCF + 3 hydrogen ([H][H]) = NCOCF + 2 water (O)	reduction of the nitro group with hydrogen	-110.2
O=[N+]([O-])COCF + chlorine (ClCl) = O=[N+]([O-])C(Cl)OCF + hydrogen chloride (Cl)	chlorination of a saturated carbon	-24.0
O=[N+]([O-])COCc1ccccc1 + chlorine (ClCl) = O=[N+]([O-])C(Cl)OCc1ccccc1 + hydrogen chloride (Cl)	chlorination of a saturated carbon	-25.1
O=[N+]([O-])COCc1ccccc1 + chlorine (ClCl) = O=[N+]([O-])COC(Cl)c1ccccc1 + hydrogen chloride (Cl)	chlorination of a saturated carbon	-31.0
O=[N+]([O-])COCc1ccccc1 + nitric acid (O[N+](=O)[O-]) = O=[N+]([O-])COCc1cccc([N+](=O)[O-])c1 + water (O)	nitration of the aromatic ring with nitric acid	-29.2
O=[N+]([O-])COCc1ccccc1 + chlorine (ClCl) = O=[N+]([O-])COCc1ccccc1Cl + hydrogen chloride (Cl)	chlorination of the aromatic ring	-28.7
O=[N+]([O-])c1ccc(COCO)cc1 + nitric acid (O[N+](=O)[O-]) = O=[N+]([O-])c1ccc(COCO)c([N+](=O)[O-])c1 + water (O)	nitration of the aromatic ring with nitric acid	-26.0
O=[N+]([O-])c1ccc(COCO)cc1 + methane (C) = COCO + Cc1ccc([N+](=O)[O-])cc1	exchange of groups with methane	3.7
O=[N+]([O-])c1ccc(COCO)cc1 + chlorine (ClCl) = O=[N+]([O-])c1ccc(COCO)cc1Cl + hydrogen chloride (Cl)	chlorination of the aromatic ring	-22.2
O=[N+]([O-])c1ccc(COCO)cc1 + chlorine (ClCl) = O=[N+]([O-])c1ccc(C(Cl)OCO)cc1 + hydrogen chloride (Cl)	chlorination of a saturated carbon	-32.3
OB(O)COCc1ccccc1 + nitric acid (O[N+](=O)[O-]) = O=[N+]([O-])c1ccc(COCB(O)O)cc1 + water (O)	nitration of the aromatic ring with nitric acid	-30.4
OB(O)COCc1ccccc1 + chlorine (ClCl) = OB(O)COC(Cl)c1ccccc1 + hydrogen chloride (Cl)	chlorination of a saturated carbon	-33.1
OB(O)COCc1ccccc1 + chlorine (ClCl) = OB(O)COCc1cccc(Cl)c1 + hydrogen chloride (Cl)	chlorination of the aromatic ring	-29.4
OB(O)COCc1ccccc1 + nitric acid (O[N+](=O)[O-]) = O=[N+]([O-])c1ccccc1COCB(O)O + water (O)	nitration of the aromatic ring with nitric acid	-28.5
OCCCOCOC(F)(F)F + chlorine (ClCl) = OCCC(Cl)OCOC(F)(F)F + hydrogen chloride (Cl)	chlorination of a saturated carbon	-30.6
OCCCOCOC(F)(F)F + methane (C) = 1-propanol (CCCO) + COCOC(F)(F)F	exchange of groups with methane	7.0
OCCCOCOC(F)(F)F = O=CCCOCOC(F)(F)F + hydrogen ([H][H])	loss of hydrogen from the alcohol	18.8
OCCCOCOC(F)(F)F + methane (C) = ethanol (CCO) + CCOCOC(F)(F)F	exchange of groups with methane	3.6
OCCOCBr + chlorine (ClCl) = OCC(Cl)OCBr + hydrogen chloride (Cl)	chlorination of a saturated carbon	-32.2
OCCOCBr + hydrogen chloride (Cl) = OCCOCCl + hydrogen bromide (Br)	exchange of bromine for chlorine	1.7
OCCOCBr = O=CCOCBr + hydrogen ([H][H])	loss of hydrogen from the alcohol	20.9
OCCOCBr + methane (C) = CCOCBr + methanol (CO)	exchange of groups with methane	5.9
OCCOCC(F)(F)F = O=CCOCC(F)(F)F + hydrogen ([H][H])	loss of hydrogen from the alcohol	20.7
OCCOCC(F)(F)F + methane (C) = CCOCCO + fluoroform (FC(F)F)	exchange of groups with methane	4.8
OCCOCC(F)(F)F = C=COCC(F)(F)F + water (O)	loss of water	6.2
OCCOCC(F)(F)F + methane (C) = CCOCC(F)(F)F + methanol (CO)	exchange of groups with methane	6.0
OCCOCCO + methane (C) = CCOCCO + methanol (CO)	exchange of groups with methane	6.1
OCCOCCO + chlorine (ClCl) = OCCOC(Cl)CO + hydrogen chloride (Cl)	chlorination of a saturated carbon	-33.0
OCCOCCO = O=CCOCCO + hydrogen ([H][H])	loss of hydrogen from the alcohol	20.6
OCCOCCO + methane (C) = ethanol (CCO) + COCCO	exchange of groups with methane	6.3